Distorted molecules: computed positions (Å) and forces (eV/Å, ±0.009); atoms in the order of the SMILES, hydrogens last

COC(CC#N)(Cc1ccncc1)OC

Energy above the relaxed shape: 7.701 eV

C1: at (1.574, -2.231, 0.311); force (-2.986, -0.709, -4.008)
O2: at (0.203, -1.773, 0.389); force (0.059, 0.927, -0.348)
C3: at (0.112, -0.297, 0.945); force (-5.068, -4.390, -11.791)
C4: at (-1.333, -0.106, 0.995); force (-2.010, 0.838, -0.814)
C5: at (-1.763, 1.084, 1.637); force (0.981, 2.313, 0.407)
N6: at (-1.808, 2.160, 2.063); force (-0.519, -0.097, 0.247)
C7: at (0.866, 0.558, 0.052); force (3.082, 6.963, 1.977)
C8: at (0.267, 0.995, -1.201); force (1.157, -6.825, -4.124)
C9: at (-0.499, 2.104, -1.544); force (1.311, 0.545, 5.717)
C10: at (-1.121, 2.367, -2.607); force (-0.360, -1.888, -8.466)
N11: at (-0.867, 1.327, -3.735); force (-8.970, 18.229, -1.569)
C12: at (-0.413, 0.347, -3.467); force (8.437, -17.540, 3.412)
C13: at (0.331, -0.093, -2.175); force (-4.397, 9.393, -1.313)
O14: at (0.623, -0.340, 1.971); force (9.391, 1.218, 16.260)
C15: at (0.284, -1.050, 3.140); force (-0.824, -3.596, -1.067)
H16: at (2.102, -1.722, -0.551); force (-0.364, -0.734, 0.859)
H17: at (1.363, -3.306, 0.086); force (0.934, 0.777, 0.126)
H18: at (2.103, -2.111, 1.165); force (1.561, 0.386, 2.767)
H19: at (-1.863, -0.828, 1.501); force (-0.495, -2.494, 1.069)
H20: at (-1.784, -0.087, 0.057); force (-0.507, -0.141, -1.903)
H21: at (0.836, 1.591, 0.735); force (0.198, -2.044, -1.302)
H22: at (2.064, 0.468, 0.038); force (-2.916, -0.602, -0.074)
H23: at (-0.719, 2.723, -0.726); force (0.121, 1.238, 1.251)
H24: at (-1.612, 3.247, -3.007); force (-0.117, -0.263, 0.697)
H25: at (-0.476, -0.403, -4.340); force (0.693, 0.209, 1.358)
H26: at (0.626, -1.015, -2.104); force (1.988, -4.771, 0.821)
H27: at (1.016, -1.220, 3.936); force (0.632, 1.246, -0.810)
H28: at (-0.618, -0.729, 3.595); force (-0.874, 0.741, 0.262)
H29: at (0.108, -2.119, 2.796); force (-0.131, 1.071, 0.360)

C=C[C@@H](S/C=C/CF)c1ccc(Cl)cc1

Energy above the relaxed shape: 0.468 eV

C1: at (2.630, 2.607, -1.368); force (2.279, 2.143, -0.169)
C2: at (2.261, 1.762, -0.448); force (-1.968, -2.010, 1.014)
C3: at (1.053, 0.830, -0.646); force (0.003, 0.115, -0.478)
S4: at (1.745, -0.908, -0.752); force (-0.567, 0.767, 0.186)
C5: at (0.238, -1.814, -0.810); force (0.997, 0.680, -0.086)
C6: at (0.179, -2.961, -1.450); force (0.458, -1.806, -0.947)
C7: at (-1.007, -3.868, -1.400); force (-0.429, 1.195, 1.043)
F8: at (-1.482, -4.086, -2.663); force (-0.088, -0.490, -0.698)
C9: at (-0.012, 0.965, 0.448); force (1.290, 0.161, -1.537)
C10: at (-1.248, 1.466, 0.156); force (-0.356, 0.461, -1.451)
C11: at (-2.199, 1.656, 1.138); force (-0.606, -0.101, -0.261)
C12: at (-1.867, 1.285, 2.411); force (0.153, -0.303, 1.188)
Cl13: at (-3.105, 1.482, 3.635); force (0.436, -0.149, -0.051)
C14: at (-0.587, 0.751, 2.746); force (-3.186, 1.236, 0.302)
C15: at (0.290, 0.644, 1.741); force (3.392, -1.410, 0.529)
H16: at (2.132, 2.721, -2.312); force (-0.140, -0.081, -0.225)
H17: at (3.521, 3.277, -1.161); force (-1.250, -0.841, -0.452)
H18: at (2.713, 1.645, 0.528); force (0.347, 0.254, -0.123)
H19: at (0.581, 1.055, -1.634); force (0.368, -0.183, 0.721)
H20: at (-0.596, -1.416, -0.285); force (-0.558, 0.262, 0.475)
H21: at (1.040, -3.352, -2.029); force (-0.531, 0.422, 0.437)
H22: at (-1.823, -3.376, -0.843); force (0.301, -0.183, -0.050)
H23: at (-0.785, -4.807, -0.898); force (0.079, -0.225, -0.280)
H24: at (-1.468, 1.733, -0.880); force (-0.051, -0.073, 0.317)
H25: at (-3.201, 2.005, 0.890); force (0.369, 0.014, 0.187)
H26: at (-0.418, 0.493, 3.755); force (0.420, -0.281, 0.772)
H27: at (1.315, 0.236, 1.975); force (-1.160, 0.425, -0.358)

CC(=O)c1ccc(OC(F)(F)F)o1

Energy above the relaxed shape: 0.189 eV

C1: at (2.430, 0.863, 1.834); force (0.932, 0.664, 1.481)
C2: at (2.067, -0.481, 1.338); force (0.878, -2.139, -0.312)
O3: at (2.740, -1.498, 1.566); force (-0.809, 1.307, -0.104)
C4: at (0.879, -0.623, 0.497); force (-0.121, 1.305, 0.074)
C5: at (0.265, -1.662, -0.117); force (0.959, -1.173, 0.578)
C6: at (-0.868, -1.176, -0.796); force (-0.357, 0.306, -0.532)
C7: at (-0.836, 0.163, -0.562); force (0.214, 0.512, 0.302)
O8: at (-1.609, 1.217, -0.901); force (-0.794, -0.256, -0.523)
C9: at (-2.684, 0.931, -1.720); force (0.963, -0.193, 0.364)
F10: at (-3.528, 0.084, -1.188); force (-0.358, -0.668, 0.639)
F11: at (-3.299, 2.040, -1.925); force (-0.542, 1.367, -0.308)
F12: at (-2.292, 0.419, -2.870); force (0.301, -0.121, -0.500)
O13: at (0.184, 0.573, 0.205); force (-0.077, -1.446, -0.105)
H14: at (2.586, 1.572, 1.016); force (-0.107, -0.134, 0.115)
H15: at (1.614, 1.247, 2.476); force (0.380, -0.061, -0.394)
H16: at (3.373, 0.792, 2.465); force (-1.208, 0.023, -0.899)
H17: at (0.639, -2.689, -0.040); force (-0.343, 0.584, -0.129)
H18: at (-1.553, -1.714, -1.434); force (0.088, 0.123, 0.251)

N[C@@H]1C=C1C1CCC1

Energy above the relaxed shape: 4.550 eV

N1: at (-1.943, -1.070, 2.401); force (8.134, 0.430, -0.735)
C2: at (-1.145, 0.080, 1.761); force (-1.953, -2.862, 16.106)
C3: at (-1.690, 1.044, 0.956); force (-1.272, 3.156, -4.734)
C4: at (-0.736, 0.224, 0.561); force (3.173, 0.098, -9.938)
C5: at (0.224, -0.324, -0.485); force (0.884, -3.874, 4.302)
C6: at (0.387, 0.174, -1.818); force (-0.462, 1.786, -2.034)
C7: at (1.867, -0.076, -1.826); force (-0.602, 10.799, 3.366)
C8: at (1.852, -0.050, -0.297); force (-2.894, 3.794, 0.434)
H9: at (-2.550, -0.855, 3.048); force (-3.389, 2.215, 4.464)
H10: at (-2.418, -1.292, 1.683); force (-4.749, -3.132, -6.328)
H11: at (-0.612, 0.352, 2.732); force (0.489, 0.339, -1.316)
H12: at (-2.316, 1.856, 0.514); force (0.573, -0.956, 1.135)
H13: at (0.177, -1.586, -0.490); force (-0.154, 3.327, 0.168)
H14: at (-0.098, -0.302, -2.603); force (-1.376, -0.911, -1.310)
H15: at (0.078, 1.229, -1.849); force (0.550, -0.099, -0.140)
H16: at (2.198, -0.822, -2.254); force (2.911, -7.565, -4.056)
H17: at (2.432, 0.890, -2.249); force (-0.835, -2.261, 0.697)
H18: at (2.040, 1.035, 0.163); force (-0.632, -2.004, -1.317)
H19: at (2.330, -0.643, 0.376); force (1.604, -2.280, 1.239)

CO[C@@H]1O[C@@H]1CCl

Energy above the relaxed shape: 0.714 eV

C1: at (-1.572, 0.493, -1.565); force (0.011, -0.002, 0.023)
O2: at (-0.917, 0.497, -0.303); force (-0.057, 0.028, 0.002)
C3: at (0.441, 0.504, -0.435); force (0.026, -0.087, -0.012)
O4: at (1.069, -0.745, -0.714); force (0.061, 0.153, -0.115)
C5: at (1.245, -0.147, 0.585); force (-0.009, -0.434, -0.628)
C6: at (0.592, -0.884, 1.711); force (-0.043, -3.555, -4.777)
Cl7: at (0.600, 0.025, 2.991); force (0.007, 4.586, 6.496)
H8: at (-1.260, 1.353, -2.162); force (-0.003, 0.006, -0.003)
H9: at (-1.351, -0.425, -2.107); force (0.003, -0.013, -0.008)
H10: at (-2.636, 0.558, -1.366); force (0.001, -0.001, -0.001)
H11: at (0.836, 1.331, -1.018); force (0.001, 0.017, 0.002)
H12: at (2.246, 0.221, 0.782); force (-0.004, -0.001, 0.057)
H13: at (1.143, -1.788, 1.953); force (-0.029, -0.347, -0.539)
H14: at (-0.437, -1.120, 1.473); force (0.035, -0.350, -0.496)

C=CC/C=C/[C@@H](O)CCl

Energy above the relaxed shape: 2.052 eV

C1: at (1.053, 2.312, -1.375); force (0.024, 0.017, -0.008)
C2: at (2.042, 1.928, -0.569); force (-0.021, -0.013, -0.019)
C3: at (1.941, 0.866, 0.491); force (0.050, 0.013, 0.394)
C4: at (0.551, 0.369, 0.727); force (0.828, 0.415, 0.080)
C5: at (0.165, -0.886, 0.507); force (1.012, 2.050, -1.077)
C6: at (-1.237, -1.132, 0.528); force (-0.011, -8.311, 5.478)
O7: at (-2.015, -0.379, 1.303); force (-1.079, 3.114, 0.058)
C8: at (-1.801, -1.837, -0.610); force (-0.858, 1.184, -2.129)
Cl9: at (-3.439, -2.524, -0.386); force (0.328, 0.199, 0.253)
H10: at (1.208, 3.082, -2.116); force (-0.005, -0.007, 0.009)
H11: at (0.069, 1.867, -1.314); force (-0.012, 0.004, -0.005)
H12: at (3.014, 2.401, -0.667); force (-0.025, -0.017, 0.008)
H13: at (2.595, 0.031, 0.224); force (0.006, -0.012, -0.008)
H14: at (2.341, 1.275, 1.424); force (0.087, 0.037, -0.032)
H15: at (-0.177, 1.080, 1.099); force (-0.004, 0.044, -0.145)
H16: at (0.877, -1.617, 0.135); force (-0.410, -0.106, -0.003)
H17: at (-1.191, -2.269, 1.387); force (0.281, 1.705, -1.721)
H18: at (-2.915, -0.712, 1.357); force (0.185, -0.223, -0.290)
H19: at (-1.899, -0.985, -1.277); force (-0.560, -0.295, -1.204)
H20: at (-1.191, -2.609, -1.069); force (0.185, 0.202, 0.358)